**Bond dissociation enthalpy by substituent, computed (gas phase, 298.15 K, machine-learned potential, ±0.5 kcal/mol)**

| substituent | molecule | product | bond dissociation enthalpy (kcal/mol) |
| --- | --- | --- | --- |
| isopropenyl | C=C(C)NC(C(=O)O)C(C)(C)C | C=C(C)N[CH]C(C)(C)C + O=[C]O | 83.9 |
| 2-oxopropyl | CC(=O)CNC(C(=O)O)C(C)(C)C | CC(=O)CN[CH]C(C)(C)C + O=[C]O | 84.4 |
| 2-hydroxyethyl | CC(C)(C)C(NCCO)C(=O)O | CC(C)(C)[CH]NCCO + O=[C]O | 84.7 |
| dimethylamino | CN(C)NC(C(=O)O)C(C)(C)C | CN(C)N[CH]C(C)(C)C + O=[C]O | 84.8 |
| H | CC(C)(C)C(N)C(=O)O | CC(C)(C)[CH]N + O=[C]O | 85.2 |
| trifluoromethyl | CC(C)(C)C(NC(F)(F)F)C(=O)O | CC(C)(C)[CH]NC(F)(F)F + O=[C]O | 87.1 |

| substituent | molecule | product | bond dissociation enthalpy (kcal/mol) |
| --- | --- | --- | --- |
| 2-oxopropyl | CC(=O)CCCCCl | CC(=O)CCC[CH]Cl + [H] | 96.9 |
| benzyl | ClCCCCc1ccccc1 | Cl[CH]CCCc1ccccc1 + [H] | 97.2 |
| cyanomethyl | N#CCCCCCl | N#CCCC[CH]Cl + [H] | 97.2 |
| isopropyl | CC(C)CCCCl | CC(C)CC[CH]Cl + [H] | 97.2 |
| allyl | C=CCCCCCl | C=CCCC[CH]Cl + [H] | 97.2 |
| hydroxymethyl | OCCCCCl | OCCC[CH]Cl + [H] | 97.4 |
| chloromethyl | ClCCCCCl | Cl[CH]CCCCl + [H] | 97.4 |
| propargyl | C#CCCCCCl | C#CCCC[CH]Cl + [H] | 97.4 |
| methoxymethyl | COCCCCCl | COCCC[CH]Cl + [H] | 97.5 |
| cyclobutyl | ClCCCC1CCC1 | Cl[CH]CCC1CCC1 + [H] | 97.5 |
| methyl | CCCCCl | CCC[CH]Cl + [H] | 97.5 |
| ethyl | CCCCCCl | CCCC[CH]Cl + [H] | 97.5 |
| tert-butyl | CC(C)(C)CCCCl | CC(C)(C)CC[CH]Cl + [H] | 97.6 |
| 2-hydroxyethyl | OCCCCCCl | OCCCC[CH]Cl + [H] | 97.6 |
| amino | NCCCCl | NCC[CH]Cl + [H] | 97.6 |
| dimethylphosphino | CP(C)CCCCl | CP(C)CC[CH]Cl + [H] | 97.7 |
| aminomethyl | NCCCCCl | NCCC[CH]Cl + [H] | 97.7 |
| silyl | [SiH3]CCCCl | [SiH3]CC[CH]Cl + [H] | 97.7 |
| methylsulfinyl | CS(=O)CCCCl | CS(=O)CC[CH]Cl + [H] | 97.8 |
| 4-nitrophenyl | O=[N+]([O-])c1ccc(CCCCl)cc1 | O=[N+]([O-])c1ccc(CC[CH]Cl)cc1 + [H] | 97.9 |
| 4-pyridyl | ClCCCc1ccncc1 | Cl[CH]CCc1ccncc1 + [H] | 97.9 |
| formyl | O=CCCCCl | O=CCC[CH]Cl + [H] | 98.0 |
| nitro | O=[N+]([O-])CCCCl | O=[N+]([O-])CC[CH]Cl + [H] | 98.0 |
| 4-chlorophenyl | ClCCCc1ccc(Cl)cc1 | Cl[CH]CCc1ccc(Cl)cc1 + [H] | 98.0 |
| methylthio | CSCCCCl | CSCC[CH]Cl + [H] | 98.0 |
| acetyl | CC(=O)CCCCl | CC(=O)CC[CH]Cl + [H] | 98.0 |
| 4-fluorophenyl | Fc1ccc(CCCCl)cc1 | Fc1ccc(CC[CH]Cl)cc1 + [H] | 98.0 |
| acetoxy | CC(=O)OCCCCl | CC(=O)OCC[CH]Cl + [H] | 98.0 |
| phenyl | ClCCCc1ccccc1 | Cl[CH]CCc1ccccc1 + [H] | 98.0 |
| methoxycarbonyl | COC(=O)CCCCl | COC(=O)CC[CH]Cl + [H] | 98.0 |
| isopropenyl | C=C(C)CCCCl | C=C(C)CC[CH]Cl + [H] | 98.0 |
| carbamoyl | NC(=O)CCCCl | NC(=O)CC[CH]Cl + [H] | 98.2 |
| 2-furyl | ClCCCc1ccco1 | Cl[CH]CCc1ccco1 + [H] | 98.2 |
| propynyl | CC#CCCCCl | CC#CCC[CH]Cl + [H] | 98.2 |
| ethynyl | C#CCCCCl | C#CCC[CH]Cl + [H] | 98.2 |
| chloro | ClCCCCl | Cl[CH]CCCl + [H] | 98.2 |
| trifluoromethoxy | FC(F)(F)OCCCCl | FC(F)(F)OCC[CH]Cl + [H] | 98.2 |
| bromo | ClCCCBr | Cl[CH]CCBr + [H] | 98.2 |
| 2-thienyl | ClCCCc1cccs1 | Cl[CH]CCc1cccs1 + [H] | 98.2 |
| methoxy | COCCCCl | COCC[CH]Cl + [H] | 98.2 |

| substituent | molecule | product | bond dissociation enthalpy (kcal/mol) |
| --- | --- | --- | --- |
| tert-butyl | C=CCC(O)CC(C)(C)C | C=CC[CH]CC(C)(C)C + [OH] | 95.6 |
| methylthio | C=CCC(O)CSC | C=CC[CH]CSC + [OH] | 96.3 |
| cyclobutyl | C=CCC(O)CC1CCC1 | C=CC[CH]CC1CCC1 + [OH] | 96.4 |
| nitro | C=CCC(O)C[N+](=O)[O-] | C=CC[CH]C[N+](=O)[O-] + [OH] | 96.4 |
| dihydroxyboryl | C=CCC(O)CB(O)O | C=CC[CH]CB(O)O + [OH] | 97.0 |
| H | C=CCC(C)O | C=CC[CH]C + [OH] | 97.2 |
| ethyl | C=CCC(O)CCC | C=CC[CH]CCC + [OH] | 97.3 |
| cyano | C=CCC(O)CC#N | C=CC[CH]CC#N + [OH] | 97.6 |
| formyl | C=CCC(O)CC=O | C=CC[CH]CC=O + [OH] | 98.0 |
| acetyl | C=CCC(O)CC(C)=O | C=CC[CH]CC(C)=O + [OH] | 98.5 |
| hydroxy | C=CCC(O)CO | C=CC[CH]CO + [OH] | 98.6 |